Conformers (computed, gas phase, atoms numbered as in the SMILES, hydrogens last, machine-learned potential, ±0.1 kcal/mol):

O=[N+]([O-])/C=C/C=C\C=C/C1CCC1:

conformer	shape	relative energy (kcal/mol)
1	O1-N2-C4-C5 0°; C4-C5-C6-C7 -180°; C6-C7-C8-C9 178°; C8-C9-C10-C11 131°	0.00
2	O1-N2-C4-C5 0°; C4-C5-C6-C7 180°; C6-C7-C8-C9 -180°; C8-C9-C10-C11 -179°	1.83
3	O1-N2-C4-C5 0°; C4-C5-C6-C7 175°; C6-C7-C8-C9 -51°; C8-C9-C10-C11 -139°	2.40
4	O1-N2-C4-C5 -1°; C4-C5-C6-C7 -180°; C6-C7-C8-C9 178°; C8-C9-C10-C11 -54°	2.95

O=[N+]([O-])/C=C/C=C\C=C\C1CCC1:

conformer	shape	relative energy (kcal/mol)
1	O1-N2-C4-C5 -179°; C4-C5-C6-C7 -179°; C6-C7-C8-C9 180°; C8-C9-C10-C11 -127°	0.00
2	O1-N2-C4-C5 -180°; C4-C5-C6-C7 179°; C6-C7-C8-C9 -180°; C8-C9-C10-C11 -132°	1.00
3	O1-N2-C4-C5 1°; C4-C5-C6-C7 170°; C6-C7-C8-C9 -40°; C8-C9-C10-C11 130°	2.84
4	O1-N2-C4-C5 180°; C4-C5-C6-C7 -180°; C6-C7-C8-C9 -180°; C8-C9-C10-C11 -50°	3.48
5	O1-N2-C4-C5 -2°; C4-C5-C6-C7 -36°; C6-C7-C8-C9 175°; C8-C9-C10-C11 53°	5.17

O=[N+]([O-])/C=C/C=C/C=C/[C@H]1CO1:

conformer	shape	relative energy (kcal/mol)
1	O1-N2-C4-C5 0°; C4-C5-C6-C7 180°; C6-C7-C8-C9 180°; C8-C9-C10-C11 151°	0.00
2	O1-N2-C4-C5 180°; C4-C5-C6-C7 -180°; C6-C7-C8-C9 -180°; C8-C9-C10-C11 -68°	0.29
3	O1-N2-C4-C5 -180°; C4-C5-C6-C7 180°; C6-C7-C8-C9 -28°; C8-C9-C10-C11 -70°	3.46
4	O1-N2-C4-C5 180°; C4-C5-C6-C7 -24°; C6-C7-C8-C9 180°; C8-C9-C10-C11 -68°	3.56
5	O1-N2-C4-C5 -2°; C4-C5-C6-C7 179°; C6-C7-C8-C9 20°; C8-C9-C10-C11 -69°	3.63

O=[N+]([O-])/C=C/C=C/C=C\[C@H]1CO1:

conformer	shape	relative energy (kcal/mol)
1	O1-N2-C4-C5 179°; C4-C5-C6-C7 180°; C6-C7-C8-C9 -179°; C8-C9-C10-C11 149°	0.00
2	O1-N2-C4-C5 0°; C4-C5-C6-C7 -179°; C6-C7-C8-C9 -180°; C8-C9-C10-C11 -75°	0.55
3	O1-N2-C4-C5 1°; C4-C5-C6-C7 -180°; C6-C7-C8-C9 -35°; C8-C9-C10-C11 137°	2.74
4	O1-N2-C4-C5 0°; C4-C5-C6-C7 180°; C6-C7-C8-C9 35°; C8-C9-C10-C11 -172°	3.17
5	O1-N2-C4-C5 0°; C4-C5-C6-C7 -15°; C6-C7-C8-C9 -179°; C8-C9-C10-C11 -76°	3.58

O=[N+]([O-])/C=C/C=C/C=C/CCO:

conformer	shape	relative energy (kcal/mol)
1	O1-N2-C4-C5 1°; C4-C5-C6-C7 -179°; C6-C7-C8-C9 -179°; C8-C9-C10-C11 107°; C9-C10-C11-O12 -65°	0.00
2	O1-N2-C4-C5 -180°; C4-C5-C6-C7 180°; C6-C7-C8-C9 180°; C8-C9-C10-C11 -116°; C9-C10-C11-O12 -176°	0.99
3	O1-N2-C4-C5 0°; C4-C5-C6-C7 180°; C6-C7-C8-C9 180°; C8-C9-C10-C11 -125°; C9-C10-C11-O12 -61°	1.02
4	O1-N2-C4-C5 -179°; C4-C5-C6-C7 -180°; C6-C7-C8-C9 -180°; C8-C9-C10-C11 117°; C9-C10-C11-O12 174°	1.22
5	O1-N2-C4-C5 0°; C4-C5-C6-C7 -180°; C6-C7-C8-C9 -180°; C8-C9-C10-C11 12°; C9-C10-C11-O12 67°	1.34

O=[N+]([O-])/C=C/C=C\C=C/CCO:

conformer	shape	relative energy (kcal/mol)
1	O1-N2-C4-C5 179°; C4-C5-C6-C7 179°; C6-C7-C8-C9 -176°; C8-C9-C10-C11 -95°; C9-C10-C11-O12 69°	0.00
2	O1-N2-C4-C5 0°; C4-C5-C6-C7 -179°; C6-C7-C8-C9 179°; C8-C9-C10-C11 -121°; C9-C10-C11-O12 -62°	0.08
3	O1-N2-C4-C5 -180°; C4-C5-C6-C7 -179°; C6-C7-C8-C9 179°; C8-C9-C10-C11 109°; C9-C10-C11-O12 174°	0.53
4	O1-N2-C4-C5 0°; C4-C5-C6-C7 -180°; C6-C7-C8-C9 179°; C8-C9-C10-C11 -126°; C9-C10-C11-O12 60°	0.85
5	O1-N2-C4-C5 -179°; C4-C5-C6-C7 173°; C6-C7-C8-C9 -56°; C8-C9-C10-C11 127°; C9-C10-C11-O12 61°	1.54